## Isomers (calculated, isolated molecules, 298.15 K)

### C14H26N2 (±1.1 kJ/mol)

isomer: enthalpy above the lowest of these (kJ/mol)
C[C@@H]1CCC[C@@H]2[C@@H](CN)[C@@H]3CNC[C@@H]3[C@@H]2C1: 0
C[C@@H]1CCC[C@@H]2[C@H](CN)[C@H]3CNC[C@@H]3[C@H]2C1: 33
C[C@@H]1CCC[C@H]2[C@@H](CN)[C@H]3CNC[C@@H]3[C@@H]2C1: 49
C[C@@H]1CCC[C@@H]2[C@H](CN)[C@@H]3CNC[C@H]3[C@H]2C1: 50

### C18H25N5 (±1.4 kJ/mol)

c1cc2cnnnc2cc1CC[C@@]12CCCC[C@H]1CCNCN2: 0
c1cc2cnnnc2cc1CC[C@@]12CCCC[C@@H]1CCNCN2: 14

### C9H11NOSi (±0.9 kJ/mol)

O=C[C@@H](/C=C/[SiH3])c1ccncc1: 0
O=C[C@@H](/C=C\[SiH3])c1ccncc1: 7

### C10H20 (±1.9 kJ/mol)

CC(C)CCCC1CCC1: 0
CC(C)CCCCC1CC1: 10
CCCCCCCC1CC1: 17

### C6H14NO2P (±1.9 kJ/mol)

CCNC(=O)CP(C)(C)=O: 0
CP(C)(=O)CC(=O)CCN: 66
CC[C@@H](NP(C)C)C(=O)O: 126
CN(CO)C(=O)CP(C)C: 184
CP(C)CC(=O)[C@@H](O)CN: 213

### C15H24N2O4 (±1.3 kJ/mol)

COC(=O)NC[C@@]1(OC(=O)[C@@H]2CC[C@@H]3C[C@@H]3C2)CCCN1: 0
COC(=O)NC[C@@]1(OC(=O)[C@@H]2CC[C@H]3C[C@H]3C2)CCCN1: 0
COC(=O)NC[C@@]1(OC(=O)[C@@H]2CC[C@@H]3C[C@H]3C2)CCCN1: 111

### C5H11NO4S (±2 kJ/mol)

N[C@@H]1CCC[C@@H]1OS(=O)(=O)O: 0
CC(C)(CS(C)(=O)=O)[N+](=O)[O-]: 293
CC(C)(C[N+](=O)[O-])S(C)(=O)=O: 301

### C10H12N2OS (±3 kJ/mol)

CC(=O)NCC(=S)c1ccc(N)cc1: 0
CSC[C@@](N)(O)c1ccc(C#N)cc1: 31
CN(Cc1cccs1)C(=O)CCC#N: 51
CS[C@@](O)(C#N)Cc1ccc(N)cc1: 57
CSC[C@@](N)(C#N)Oc1ccccc1: 94
C=C[C@@H](N/C=C\c1cccs1)C(N)=O: 104
C[S@@](=O)C[C@@H](C#N)c1ccc(N)cc1: 107
C[S@@](=O)/C=C/C=N/c1ccc(N)cc1: 189